# Geometry, computed (gas phase, Å, at the energy minimum)

48
C16H24BBrFNO3S
C -0.119 0.467 -1.534
C 1.025 -0.271 -0.712
C 0.222 -2.309 0.801
H 0.873 2.876 -3.671
C 0.527 -1.370 0.108
H -0.064 -3.151 1.384
H 1.937 1.894 1.878
H 3.755 0.143 2.123
C -2.541 0.055 3.436
H 3.840 1.152 0.679
H -0.984 0.920 0.438
C -0.288 1.368 -0.262
F 1.942 1.934 -0.617
C 3.268 0.370 1.175
N 0.324 2.473 -2.930
H -0.237 -1.448 -3.524
B 1.027 0.079 2.555
H -2.853 -0.181 2.420
C -1.100 -0.345 3.643
C 0.537 1.139 -2.747
O -0.294 0.375 2.720
C -2.374 -0.619 -0.932
O 1.723 -0.774 3.362
C 3.349 -0.890 0.314
Br 5.222 -1.349 0.049
H -2.836 0.299 -0.564
C 1.154 1.036 0.120
H -2.394 1.499 -2.692
H -1.544 0.666 -3.999
C 1.830 0.886 1.456
C -0.941 -1.635 -2.717
C -1.370 -0.324 -2.052
H -0.476 -2.315 -2.005
H -0.979 -1.420 3.472
C -2.125 0.519 -3.090
H -0.783 -0.120 4.665
H -0.523 2.425 -0.374
H 1.205 -1.176 4.061
S 2.648 -0.770 -1.368
H -2.661 1.124 3.596
O 1.124 0.465 -3.571
H -1.932 -1.149 -0.094
H -3.187 -0.478 4.132
H -3.170 -1.243 -1.342
H -1.823 -2.129 -3.128
H -3.045 0.000 -3.358
H 2.924 -1.751 0.822
H 0.187 3.054 -2.125

Structure: C#C[C@]12S[C@@H](Br)C[C@H](B(O)OCC)[C@]1(F)C[C@]2(C(N)=O)C(C)(C)C